Electron affinities of radicals, computed (isolated molecules, 298.15 K, ±0.6 kcal/mol)

| radical | anion | electron affinity (kcal/mol) |
| --- | --- | --- |
| [CH2]S(=O)CC(CC)=NC | [CH2-]S(=O)CC(CC)=NC | 45.7 |
| COc1cccc(C(=O)[CH]c2ccccc2)c1 | COc1cccc(C(=O)[CH-]c2ccccc2)c1 | 53.2 |
| CCC([CH]S(C)=O)=NC | CCC([CH-]S(C)=O)=NC | 53.4 |
| [CH2]S(=O)(=O)c1cccc(CCC(F)(F)F)c1 | [CH2-]S(=O)(=O)c1cccc(CCC(F)(F)F)c1 | 58.3 |